Conformers of CC(=O)c1ccc2cccnc2c1 (computed, gas phase, atoms numbered as in the SMILES, hydrogens last, ±0.4 kJ/mol)

conformer: shape; energy above the lowest (kJ/mol)
- 1: C1-C2-C4-C5 179°; 0.0
- 2: C1-C2-C4-C5 -1°; 6.2